# Bond lengths and angles, calculated (gas phase, atoms numbered as in the SMILES, hydrogens last)

## C[C@@](CF)(c1nonc1N)[C@](O)(S)CCN

bond     length (Å)
C1-C2    1.538
C2-C3    1.531
C3-F4    1.392
C2-C5    1.511
C5:N6    1.304
N6:O7    1.359
O7:N8    1.380
N8:C9    1.304
C9-N10   1.377
C2-C11   1.566
C11-O12  1.410
C11-S13  1.846
C11-C14  1.536
C14-C15  1.525
C15-N16  1.473
C9:C5    1.438
C1-H17   1.090
C1-H18   1.087
C1-H19   1.085
C3-H20   1.085
C3-H21   1.088
N10-H22  1.008
N10-H23  1.010
O12-H24  0.982
S13-H25  1.338
C14-H26  1.087
C14-H27  1.092
C15-H28  1.093
C15-H29  1.088
N16-H30  1.012
N16-H31  1.011

angle      value (degrees)
C1-C2-C3   108.2
C1-C2-C5   108.7
C1-C2-C11  110.7
C3-C2-C5   106.5
C3-C2-C11  113.5
C5-C2-C11  109.1
C2-C3-F4   110.5
C2-C5-N6   121.0
C2-C5-C9   131.3
N6-C5-C9   107.6
C5-N6-O7   107.1
N6-O7-N8   110.7
O7-N8-C9   105.7
N8-C9-N10  122.9

## CC(C)[C@@H]1C[C@H](C#N)OC1=O

bond     length (Å)
C1-C2    1.523
C2-C3    1.524
C2-C4    1.529
C4-C5    1.524
C5-C6    1.531
C6-C7    1.464
C7#N8    1.155
C6-O9    1.431
O9-C10   1.370
C10=O11  1.192
C10-C4   1.518
C1-H12   1.090
C1-H13   1.089
C1-H14   1.091
C2-H15   1.092
C3-H16   1.089
C3-H17   1.091
C3-H18   1.089
C4-H19   1.096
C5-H20   1.086
C5-H21   1.089
C6-H22   1.091

angle       value (degrees)
C1-C2-C3    111.0
C1-C2-C4    110.3
C3-C2-C4    112.8
C2-C4-C5    117.8
C2-C4-C10   112.7
C5-C4-C10   102.7
C4-C5-C6    101.4
C5-C6-C7    113.4
C5-C6-O9    105.9
C7-C6-O9    109.1
C6-C7-N8    177.3
C6-O9-C10   109.7
O9-C10-O11  121.7
O9-C10-C4   109.7

## C1C[C@H]2OCC[C@@H]2O1

bond    length (Å)
C1-C2   1.561
C2-C3   1.508
C3-O4   1.407
O4-C5   1.453
C5-C6   1.561
C6-C7   1.508
C7-O8   1.407
O8-C1   1.453
C7-C3   1.499
C1-H9   1.088
C1-H10  1.090
C2-H11  1.089
C2-H12  1.087
C3-H13  1.099
C5-H14  1.090
C5-H15  1.088
C6-H16  1.089
C6-H17  1.087
C7-H18  1.099

angle     value (degrees)
C2-C1-O8  108.3
C1-C2-C3  98.8
C2-C3-O4  123.8
C2-C3-C7  100.6
O4-C3-C7  103.6
C3-O4-C5  103.8
O4-C5-C6  108.3
C5-C6-C7  98.9
C6-C7-O8  123.7
C6-C7-C3  100.6
O8-C7-C3  103.7
C7-O8-C1  103.9